# Torsional profiles, computed (gas phase, the rest relaxed at each angle, atoms numbered as in the SMILES, hydrogens last, ±0.1 kcal/mol)

## Oc1cc(CF)ccn1

C3-C4-C5-F6 angle (degrees),energy (kcal/mol)
0,0.0
30,0.3
60,0.9
90,0.9
120,0.6
150,0.3
180,0.2
210,0.3
240,0.6
270,0.9
300,0.9
330,0.3

## FC(F)(F)c1cccc2ccccc12

F1-C2-C5-C6 angle (degrees),energy (kcal/mol)
0,0.0
30,1.9
60,3.8
90,1.8
120,0.0
150,1.9
180,3.8
210,1.9
240,0.0
270,1.8
300,3.8
330,1.9

## FC(F)(F)O[C@@H]1CO1

C2-O5-C6-C7 angle (degrees),energy (kcal/mol)
0,2.1
30,3.1
60,2.9
90,3.0
120,1.7
150,0.2
180,0.3
210,1.3
240,1.3
270,1.1
300,1.9
330,2.3

## O=C=C/C=C/C1CC1

C2-C3-C4-C5 angle (degrees),energy (kcal/mol)
0,1.5
30,1.6
60,2.8
90,4.6
120,4.1
150,1.3
180,0.0
210,1.3
240,4.1
270,4.6
300,2.8
330,1.6

## C[C@@H](F)[S@@](C)=O

C1-C2-S4-C5 angle (degrees),energy (kcal/mol)
0,4.7
30,3.7
60,1.9
90,3.3
120,6.0
150,4.1
180,0.5
210,0.5
240,2.8
270,1.8
300,0.2
330,2.1